Conformers, computed (gas phase, atoms numbered as in the SMILES, hydrogens last, ±0.1 kcal/mol)

CP(C)c1cc(=O)c2ccccc2o1

{"conformer": "1", "shape": "C1-P2-C4-C5 -130°", "energy_above_the_lowest_kcal_per_mol": 0.00}
{"conformer": "2", "shape": "C1-P2-C4-C5 50°", "energy_above_the_lowest_kcal_per_mol": 2.40}

NC(=O)c1cc(=O)c2ccccc2o1

{"conformer": "1", "shape": "H15-N1-C2-O3 0°; N1-C2-C4-C5 -180°", "energy_above_the_lowest_kcal_per_mol": 0.00}
{"conformer": "2", "shape": "H15-N1-C2-O3 -162°; N1-C2-C4-C5 27°", "energy_above_the_lowest_kcal_per_mol": 3.30}

NCc1cc(=O)c2ccccc2o1

{"conformer": "1", "shape": "H14-N1-C2-C3 60°; N1-C2-C3-C4 117°", "energy_above_the_lowest_kcal_per_mol": 0.00}
{"conformer": "2", "shape": "H14-N1-C2-C3 -60°; N1-C2-C3-C4 1°", "energy_above_the_lowest_kcal_per_mol": 0.08}
{"conformer": "3", "shape": "H14-N1-C2-C3 -73°; N1-C2-C3-C4 -9°", "energy_above_the_lowest_kcal_per_mol": 0.57}
{"conformer": "4", "shape": "H14-N1-C2-C3 65°; N1-C2-C3-C4 120°", "energy_above_the_lowest_kcal_per_mol": 1.33}

O=c1cc(B(O)O)oc2ccccc12

{"conformer": "1", "shape": "C3-C4-B5-O6 180°; C4-B5-O6-H16 0°; C4-B5-O7-H17 -180°", "energy_above_the_lowest_kcal_per_mol": 0.00}
{"conformer": "2", "shape": "C3-C4-B5-O6 178°; C4-B5-O6-H16 180°; C4-B5-O7-H17 180°", "energy_above_the_lowest_kcal_per_mol": 4.65}

O=c1cc(C2CCC2)oc2ccccc12

{"conformer": "1", "shape": "C3-C4-C5-C6 127°", "energy_above_the_lowest_kcal_per_mol": 0.00}
{"conformer": "2", "shape": "C3-C4-C5-C6 11°", "energy_above_the_lowest_kcal_per_mol": 0.38}
{"conformer": "3", "shape": "C3-C4-C5-C6 129°", "energy_above_the_lowest_kcal_per_mol": 1.06}
{"conformer": "4", "shape": "C3-C4-C5-C6 2°", "energy_above_the_lowest_kcal_per_mol": 1.33}
{"conformer": "5", "shape": "C3-C4-C5-C6 52°", "energy_above_the_lowest_kcal_per_mol": 1.54}

O=c1cc([C@@H]2CO2)oc2ccccc12

{"conformer": "1", "shape": "C3-C4-C5-C6 64°", "energy_above_the_lowest_kcal_per_mol": 0.00}
{"conformer": "2", "shape": "C3-C4-C5-C6 -30°", "energy_above_the_lowest_kcal_per_mol": 1.87}